Bond lengths and angles of FC(F)[C@@H]1C=C[C@@H](CCl)C=C1 (computed, gas phase, atoms numbered as in the SMILES, hydrogens last)

bond,length (Å)
F1-C2,1.360
C2-F3,1.359
C2-C4,1.517
C4-C5,1.499
C5=C6,1.333
C6-C7,1.500
C7-C8,1.528
C8-Cl9,1.786
C7-C10,1.498
C10=C11,1.333
C11-C4,1.500
C2-H12,1.090
C4-H13,1.096
C5-H14,1.082
C6-H15,1.084
C7-H16,1.095
C8-H17,1.087
C8-H18,1.087
C10-H19,1.082
C11-H20,1.082

angle,value (degrees)
F1-C2-F3,106.8
F1-C2-C4,110.1
F3-C2-C4,110.0
C2-C4-C5,109.9
C2-C4-C11,109.9
C5-C4-C11,112.6
C4-C5-C6,123.4
C5-C6-C7,124.2
C6-C7-C8,108.5
C6-C7-C10,112.2
C8-C7-C10,111.5
C7-C8-Cl9,111.8
C7-C10-C11,123.9
C10-C11-C4,123.6